Conformers (calculated, gas phase, atoms numbered as in the SMILES, hydrogens last, machine-learned potential, ±0.1 kcal/mol)

C=CC[C@H]1[C@@H]2[C@@H](CCO)[C@H]12:

conformer,shape,ΔE (kcal/mol)
1,C1-C2-C3-C4 -6°; C2-C3-C4-C5 83°; C5-C6-C7-C8 156°; C6-C7-C8-O9 -63°; C7-C8-O9-H23 55°,0.00
2,C1-C2-C3-C4 -7°; C2-C3-C4-C5 85°; C5-C6-C7-C8 -86°; C6-C7-C8-O9 63°; C7-C8-O9-H23 -55°,0.03
3,C1-C2-C3-C4 115°; C2-C3-C4-C5 -37°; C5-C6-C7-C8 -85°; C6-C7-C8-O9 63°; C7-C8-O9-H23 -54°,0.66
4,C1-C2-C3-C4 -6°; C2-C3-C4-C5 82°; C5-C6-C7-C8 -78°; C6-C7-C8-O9 -61°; C7-C8-O9-H23 69°,1.25
5,C1-C2-C3-C4 119°; C2-C3-C4-C5 84°; C5-C6-C7-C8 155°; C6-C7-C8-O9 64°; C7-C8-O9-H23 -175°,1.54

C=CC[C@@H]1[C@@H]2[C@H](OC(C)=O)[C@H]12:

conformer,shape,ΔE (kcal/mol)
1,C1-C2-C3-C4 -118°; C2-C3-C4-C5 -70°; C5-C6-O7-C8 88°; C6-O7-C8-C9 -177°,0.00
2,C1-C2-C3-C4 115°; C2-C3-C4-C5 153°; C5-C6-O7-C8 95°; C6-O7-C8-C9 -179°,0.09
3,C1-C2-C3-C4 -118°; C2-C3-C4-C5 159°; C5-C6-O7-C8 95°; C6-O7-C8-C9 -179°,0.49
4,C1-C2-C3-C4 -120°; C2-C3-C4-C5 146°; C5-C6-O7-C8 -162°; C6-O7-C8-C9 -179°,0.56
5,C1-C2-C3-C4 6°; C2-C3-C4-C5 -83°; C5-C6-O7-C8 -168°; C6-O7-C8-C9 180°,0.81

CC#C[C@H]1[C@@H]2[C@@H](Cc3ccccc3)[C@H]12:

conformer,shape,ΔE (kcal/mol)
1,C5-C6-C7-C8 35°; C6-C7-C8-C9 89°,0.00
2,C5-C6-C7-C8 158°; C6-C7-C8-C9 91°,0.25
3,C5-C6-C7-C8 -86°; C6-C7-C8-C9 99°,0.28
4,C5-C6-C7-C8 -81°; C6-C7-C8-C9 96°,0.28
5,C5-C6-C7-C8 162°; C6-C7-C8-C9 116°,0.39

CC(=O)C[C@H]1[C@@H]2[C@@H](B(O)O)[C@H]12:

conformer,shape,ΔE (kcal/mol)
1,C1-C2-C4-C5 90°; C2-C4-C5-C6 -156°; C6-C7-B8-O9 35°; C7-B8-O9-H20 -180°; C7-B8-O10-H21 0°,0.00
2,C1-C2-C4-C5 52°; C2-C4-C5-C6 74°; C6-C7-B8-O9 34°; C7-B8-O9-H20 0°; C7-B8-O10-H21 0°,2.06
3,C1-C2-C4-C5 -76°; C2-C4-C5-C6 -140°; C6-C7-B8-O9 -146°; C7-B8-O9-H20 0°; C7-B8-O10-H21 1°,2.09
4,C1-C2-C4-C5 89°; C2-C4-C5-C6 -157°; C6-C7-B8-O9 35°; C7-B8-O9-H20 -180°; C7-B8-O10-H21 180°,2.90
5,C1-C2-C4-C5 -176°; C2-C4-C5-C6 89°; C6-C7-B8-O9 -145°; C7-B8-O9-H20 179°; C7-B8-O10-H21 -180°,2.98